Conformers, computed (isolated molecules, atoms numbered as in the SMILES, hydrogens last, ±0.4 kJ/mol)

C=CO[C@@H](/C=C/C(C)(C)C)C(C)C

conformer: shape | energy above the lowest (kJ/mol)
- 1: C1-C2-O3-C4 0°; C2-O3-C4-C5 78°; O3-C4-C5-C6 -126°; C5-C6-C7-C8 1°; O3-C4-C11-C12 -179° | 0.0
- 2: C1-C2-O3-C4 -1°; C2-O3-C4-C5 75°; O3-C4-C5-C6 -136°; C5-C6-C7-C8 2°; O3-C4-C11-C12 -64° | 0.4
- 3: C1-C2-O3-C4 -6°; C2-O3-C4-C5 78°; O3-C4-C5-C6 16°; C5-C6-C7-C8 2°; O3-C4-C11-C12 -61° | 2.6
- 4: C1-C2-O3-C4 -173°; C2-O3-C4-C5 70°; O3-C4-C5-C6 -119°; C5-C6-C7-C8 -122°; O3-C4-C11-C12 -179° | 2.8
- 5: C1-C2-O3-C4 0°; C2-O3-C4-C5 156°; O3-C4-C5-C6 -130°; C5-C6-C7-C8 122°; O3-C4-C11-C12 -67° | 4.0

C=CO[C@@H](/C=C/C(C)(C)C)C(F)(F)F

- 1: C1-C2-O3-C4 -1°; C2-O3-C4-C5 80°; O3-C4-C5-C6 -131°; C5-C6-C7-C8 122°; O3-C4-C11-F12 57° | 0.0
- 2: C1-C2-O3-C4 -8°; C2-O3-C4-C5 84°; O3-C4-C5-C6 5°; C5-C6-C7-C8 120°; O3-C4-C11-F12 61° | 0.9
- 3: C1-C2-O3-C4 175°; C2-O3-C4-C5 71°; O3-C4-C5-C6 -123°; C5-C6-C7-C8 121°; O3-C4-C11-F12 58° | 5.2
- 4: C1-C2-O3-C4 10°; C2-O3-C4-C5 142°; O3-C4-C5-C6 -125°; C5-C6-C7-C8 -120°; O3-C4-C11-F12 -63° | 5.9
- 5: C1-C2-O3-C4 170°; C2-O3-C4-C5 151°; O3-C4-C5-C6 -126°; C5-C6-C7-C8 122°; O3-C4-C11-F12 57° | 6.9

C=CO[C@@H](/C=C\C(C)(C)C)C(F)(F)F

- 1: C1-C2-O3-C4 -4°; C2-O3-C4-C5 79°; O3-C4-C5-C6 -147°; C5-C6-C7-C8 129°; O3-C4-C11-F12 -61° | 0.0
- 2: C1-C2-O3-C4 9°; C2-O3-C4-C5 143°; O3-C4-C5-C6 -140°; C5-C6-C7-C8 130°; O3-C4-C11-F12 58° | 5.7
- 3: C1-C2-O3-C4 9°; C2-O3-C4-C5 142°; O3-C4-C5-C6 -124°; C5-C6-C7-C8 -59°; O3-C4-C11-F12 -62° | 6.9
- 4: C1-C2-O3-C4 174°; C2-O3-C4-C5 151°; O3-C4-C5-C6 -142°; C5-C6-C7-C8 11°; O3-C4-C11-F12 178° | 7.4

C=CO[C@@H](/C=C/C(C)=O)C(C)=O

- 1: C1-C2-O3-C4 -7°; C2-O3-C4-C5 84°; O3-C4-C5-C6 3°; C5-C6-C7-C8 0°; O3-C4-C10-C11 -14° | 0.0
- 2: C1-C2-O3-C4 3°; C2-O3-C4-C5 167°; O3-C4-C5-C6 163°; C5-C6-C7-C8 179°; O3-C4-C10-C11 -31° | 1.4
- 3: C1-C2-O3-C4 3°; C2-O3-C4-C5 170°; O3-C4-C5-C6 -155°; C5-C6-C7-C8 -179°; O3-C4-C10-C11 -34° | 1.4
- 4: C1-C2-O3-C4 2°; C2-O3-C4-C5 170°; O3-C4-C5-C6 -144°; C5-C6-C7-C8 2°; O3-C4-C10-C11 -35° | 1.5
- 5: C1-C2-O3-C4 -7°; C2-O3-C4-C5 82°; O3-C4-C5-C6 4°; C5-C6-C7-C8 178°; O3-C4-C10-C11 -23° | 2.3

C=CO[C@@H](/C=C\C(C)=O)C(C)=O

- 1: C1-C2-O3-C4 174°; C2-O3-C4-C5 -62°; O3-C4-C5-C6 -175°; C5-C6-C7-C8 -178°; O3-C4-C10-C11 78° | 0.0
- 2: C1-C2-O3-C4 -164°; C2-O3-C4-C5 79°; O3-C4-C5-C6 -174°; C5-C6-C7-C8 179°; O3-C4-C10-C11 77° | 0.9
- 3: C1-C2-O3-C4 -169°; C2-O3-C4-C5 78°; O3-C4-C5-C6 -111°; C5-C6-C7-C8 -159°; O3-C4-C10-C11 35° | 1.5
- 4: C1-C2-O3-C4 -177°; C2-O3-C4-C5 171°; O3-C4-C5-C6 -141°; C5-C6-C7-C8 164°; O3-C4-C10-C11 175° | 2.7
- 5: C1-C2-O3-C4 -3°; C2-O3-C4-C5 74°; O3-C4-C5-C6 54°; C5-C6-C7-C8 -162°; O3-C4-C10-C11 20° | 5.9

C=CO[C@@H](/C=C/C(C)=O)CO

- 1: C1-C2-O3-C4 -7°; C2-O3-C4-C5 81°; O3-C4-C5-C6 5°; C5-C6-C7-C8 177°; O3-C4-C10-O11 62° | 0.0
- 2: C1-C2-O3-C4 -2°; C2-O3-C4-C5 75°; O3-C4-C5-C6 -146°; C5-C6-C7-C8 -1°; O3-C4-C10-O11 60° | 0.2
- 3: C1-C2-O3-C4 -170°; C2-O3-C4-C5 78°; O3-C4-C5-C6 7°; C5-C6-C7-C8 1°; O3-C4-C10-O11 62° | 4.2
- 4: C1-C2-O3-C4 -169°; C2-O3-C4-C5 72°; O3-C4-C5-C6 -129°; C5-C6-C7-C8 -2°; O3-C4-C10-O11 60° | 4.8
- 5: C1-C2-O3-C4 2°; C2-O3-C4-C5 156°; O3-C4-C5-C6 -1°; C5-C6-C7-C8 2°; O3-C4-C10-O11 173° | 10.1